**Computed bond strengths (gas phase, 298.15 K, ±0.02 eV)**

N#CC1CCCCC1C(N)=O:

bond	radicals formed	bond dissociation enthalpy (eV)
C-C	[C]#N + NC(=O)C1[CH]CCCC1	5.238
N-H	N#CC1CCCCC1C([NH])=O + hydrogen atom ([H])	4.891
C-H	N#CC1[CH]CCCC1C(N)=O + hydrogen atom ([H])	4.338
C-N	N#CC1CCCCC1[C]=O + amino radical ([NH2])	4.320
C-H	N#CC1C[CH]CCC1C(N)=O + hydrogen atom ([H])	4.317
C-H	N#CC1CC[CH]CC1C(N)=O + hydrogen atom ([H])	4.306
C-H	N#CC1CCC[CH]C1C(N)=O + hydrogen atom ([H])	4.298
C-H	N#CC1CCCC[C]1C(N)=O + hydrogen atom ([H])	4.069
C-H	N#C[C]1CCCCC1C(N)=O + hydrogen atom ([H])	4.017
C-C	N#CC1[CH]CCCC1 + N[C]=O	3.794

N#CC1CCCCC1C1CC1:

bond	radicals formed	bond dissociation enthalpy (eV)
C-C	[C]#N + [CH]1CCCCC1C1CC1	5.196
C-H	N#CC1CCCCC1C1[CH]C1 + hydrogen atom ([H])	4.666
C-H	N#CC1CCCCC1[C]1CC1 + hydrogen atom ([H])	4.576
C-H	N#CC1[CH]CCCC1C1CC1 + hydrogen atom ([H])	4.285
C-C	N#CC1[CH]CCCC1 + [CH]1CC1	4.274
C-H	N#CC1CCC[CH]C1C1CC1 + hydrogen atom ([H])	4.259
C-H	N#CC1C[CH]CCC1C1CC1 + hydrogen atom ([H])	4.250
C-H	N#CC1CC[CH]CC1C1CC1 + hydrogen atom ([H])	4.230
C-H	N#CC1CCCC[C]1C1CC1 + hydrogen atom ([H])	4.149
C-H	N#C[C]1CCCCC1C1CC1 + hydrogen atom ([H])	3.878

N#CC1CCCCC1CN:

bond	radicals formed	bond dissociation enthalpy (eV)
C-C	[C]#N + NCC1[CH]CCCC1	5.285
C-H	N#CC1[CH]CCCC1CN + hydrogen atom ([H])	4.354
C-H	N#CC1C[CH]CCC1CN + hydrogen atom ([H])	4.328
N-H	N#CC1CCCCC1C[NH] + hydrogen atom ([H])	4.318
C-H	N#CC1CCC[CH]C1CN + hydrogen atom ([H])	4.317
C-H	N#CC1CC[CH]CC1CN + hydrogen atom ([H])	4.296
C-H	N#CC1CCCC[C]1CN + hydrogen atom ([H])	4.275
C-H	N#CC1CCCCC1[CH]N + hydrogen atom ([H])	3.997
C-H	N#C[C]1CCCCC1CN + hydrogen atom ([H])	3.956
C-N	[CH2]C1CCCCC1C#N + amino radical ([NH2])	3.762
C-C	N#CC1[CH]CCCC1 + [CH2]N	3.642

N#CC1CCCCC1CO:

bond	radicals formed	bond dissociation enthalpy (eV)
C-C	[C]#N + OCC1[CH]CCCC1	5.283
O-H	N#CC1CCCCC1C[O] + hydrogen atom ([H])	4.577
C-H	N#CC1[CH]CCCC1CO + hydrogen atom ([H])	4.357
C-H	N#CC1CC[CH]CC1CO + hydrogen atom ([H])	4.325
C-H	N#CC1CCC[CH]C1CO + hydrogen atom ([H])	4.322
C-H	N#CC1C[CH]CCC1CO + hydrogen atom ([H])	4.320
C-H	N#CC1CCCC[C]1CO + hydrogen atom ([H])	4.316
C-H	N#CC1CCCCC1[CH]O + hydrogen atom ([H])	4.138
C-O	[CH2]C1CCCCC1C#N + hydroxyl radical ([OH])	4.131
C-H	N#C[C]1CCCCC1CO + hydrogen atom ([H])	3.932
C-C	N#CC1[CH]CCCC1 + [CH2]O	3.826

N#CC1CCCCC1Cc1ccccc1:

bond	radicals formed	bond dissociation enthalpy (eV)
C-C	[C]#N + [CH]1CCCCC1Cc1ccccc1	5.296
C-H	N#CC1CCCCC1Cc1cc[c]cc1 + hydrogen atom ([H])	4.896
C-H	N#CC1CCCCC1Cc1c[c]ccc1 + hydrogen atom ([H])	4.877
C-H	N#CC1CCCCC1Cc1[c]cccc1 + hydrogen atom ([H])	4.869
C-C	[CH2]C1CCCCC1C#N + phenyl radical ([c]1ccccc1)	4.539
C-H	N#CC1[CH]CCCC1Cc1ccccc1 + hydrogen atom ([H])	4.355
C-H	N#CC1CC[CH]CC1Cc1ccccc1 + hydrogen atom ([H])	4.348
C-H	N#CC1CCC[CH]C1Cc1ccccc1 + hydrogen atom ([H])	4.321
C-H	N#CC1C[CH]CCC1Cc1ccccc1 + hydrogen atom ([H])	4.319
C-H	N#CC1CCCC[C]1Cc1ccccc1 + hydrogen atom ([H])	4.287
C-H	N#C[C]1CCCCC1Cc1ccccc1 + hydrogen atom ([H])	4.004
C-H	N#CC1CCCCC1[CH]c1ccccc1 + hydrogen atom ([H])	3.905
C-C	N#CC1[CH]CCCC1 + benzyl radical ([CH2]c1ccccc1)	3.468

N#CC1CCCCC1F:

bond	radicals formed	bond dissociation enthalpy (eV)
C-C	[C]#N + FC1[CH]CCCC1	5.203
C-F	N#CC1[CH]CCCC1 + fluorine atom ([F])	4.992
C-H	N#CC1[CH]CCCC1F + hydrogen atom ([H])	4.377
C-H	N#CC1CCC[CH]C1F + hydrogen atom ([H])	4.357
C-H	N#CC1C[CH]CCC1F + hydrogen atom ([H])	4.326
C-H	N#CC1CC[CH]CC1F + hydrogen atom ([H])	4.323
C-H	N#CC1CCCC[C]1F + hydrogen atom ([H])	4.316
C-H	N#C[C]1CCCCC1F + hydrogen atom ([H])	4.000

N#CC1CCCCC1N:

bond	radicals formed	bond dissociation enthalpy (eV)
C-C	[C]#N + NC1[CH]CCCC1	5.293
N-H	N#CC1CCCCC1[NH] + hydrogen atom ([H])	4.413
C-H	N#CC1[CH]CCCC1N + hydrogen atom ([H])	4.341
C-H	N#CC1CCC[CH]C1N + hydrogen atom ([H])	4.331
C-H	N#CC1CC[CH]CC1N + hydrogen atom ([H])	4.310
C-H	N#CC1C[CH]CCC1N + hydrogen atom ([H])	4.309
C-H	N#CC1CCCC[C]1N + hydrogen atom ([H])	3.977
C-H	N#C[C]1CCCCC1N + hydrogen atom ([H])	3.968
C-N	N#CC1[CH]CCCC1 + amino radical ([NH2])	3.848

N#CC1CCCCC1[N+](=O)[O-]:

bond	radicals formed	bond dissociation enthalpy (eV)
C-C	[C]#N + O=[N+]([O-])C1[CH]CCCC1	5.099
C-H	N#CC1[CH]CCCC1[N+](=O)[O-] + hydrogen atom ([H])	4.358
C-H	N#CC1C[CH]CCC1[N+](=O)[O-] + hydrogen atom ([H])	4.332
C-H	N#CC1CC[CH]CC1[N+](=O)[O-] + hydrogen atom ([H])	4.323
C-H	N#CC1CCC[CH]C1[N+](=O)[O-] + hydrogen atom ([H])	4.322
C-H	N#CC1CCCC[C]1[N+](=O)[O-] + hydrogen atom ([H])	4.163
C-H	N#C[C]1CCCCC1[N+](=O)[O-] + hydrogen atom ([H])	3.962
C-N	N#CC1[CH]CCCC1 + O=[N+][O-]	2.641